A relaxed molecule: computed positions (Å); atoms in no particular order

atom x y z
O1 0.85 0.75 1.03
H2 2.35 0.32 -0.70
C3 -2.36 1.17 2.64
H4 2.11 -1.42 -2.52
H5 2.64 -1.33 -0.14
C6 0.30 -0.25 -2.47
O7 -0.13 0.89 2.07
H8 0.81 -2.16 -1.61
O9 0.05 -1.37 0.87
H10 -2.54 0.17 3.03
H11 0.79 0.69 -2.73
H12 -0.12 -0.67 -3.38
C13 1.29 -1.21 -1.83
C14 1.88 -0.65 -0.54
C15 -1.38 1.08 1.52
H16 -1.97 1.79 3.45
H17 -0.52 -0.02 -1.80
C18 0.82 -0.53 0.51
O19 -1.59 1.15 0.35
H20 -3.29 1.59 2.26

SMILES: CCCC(=O)OOC(C)=O